Calculated conformers (gas phase, atoms numbered as in the SMILES, hydrogens last, ±0.004 eV):

**CO/C(CN)=N\CC(F)(F)F**

| conformer | shape | relative energy (eV) |
| --- | --- | --- |
| 1 | C1-O2-C3-C4 0°; O2-C3-C4-N5 180°; C3-C4-N5-H17 -57°; C3-N6-C7-C8 -180°; N6-C7-C8-F9 -180° | 0.000 |
| 2 | C1-O2-C3-C4 6°; O2-C3-C4-N5 72°; C3-C4-N5-H17 66°; C3-N6-C7-C8 -177°; N6-C7-C8-F9 -61° | 0.020 |
| 3 | C1-O2-C3-C4 3°; O2-C3-C4-N5 180°; C3-C4-N5-H17 -58°; C3-N6-C7-C8 102°; N6-C7-C8-F9 -61° | 0.042 |
| 4 | C1-O2-C3-C4 -1°; O2-C3-C4-N5 168°; C3-C4-N5-H17 23°; C3-N6-C7-C8 174°; N6-C7-C8-F9 -180°; hydrogen bond N5-H···N6 2.16 Å | 0.052 |
| 5 | C1-O2-C3-C4 -9°; O2-C3-C4-N5 -70°; C3-C4-N5-H17 -66°; C3-N6-C7-C8 -101°; N6-C7-C8-F9 -60° | 0.067 |

**COC[C@H](OC(C)=O)[C@H]1CO1**

| conformer | shape | relative energy (eV) |
| --- | --- | --- |
| 1 | C1-O2-C3-C4 -180°; O2-C3-C4-O5 -69°; C3-C4-O5-C6 150°; C4-O5-C6-C7 -178°; C3-C4-C9-C10 -143° | 0.000 |
| 2 | C1-O2-C3-C4 179°; O2-C3-C4-O5 62°; C3-C4-O5-C6 81°; C4-O5-C6-C7 180°; C3-C4-C9-C10 -142° | 0.014 |
| 3 | C1-O2-C3-C4 -76°; O2-C3-C4-O5 -61°; C3-C4-O5-C6 101°; C4-O5-C6-C7 -174°; C3-C4-C9-C10 -144° | 0.019 |
| 4 | C1-O2-C3-C4 -177°; O2-C3-C4-O5 66°; C3-C4-O5-C6 85°; C4-O5-C6-C7 177°; C3-C4-C9-C10 105° | 0.042 |
| 5 | C1-O2-C3-C4 -96°; O2-C3-C4-O5 65°; C3-C4-O5-C6 152°; C4-O5-C6-C7 178°; C3-C4-C9-C10 -143° | 0.049 |